# Geometry and vibrations (computed, gas phase, Å, at the energy minimum)

## COc1ccc(CC(=N)c2ccc(C)cc2)cc1, C16H17NO

35
C16H17NO
H 2.9840 6.3853 2.6709
H -2.7139 -5.4478 -3.1609
C 1.2417 1.2293 0.1452
C 0.7382 2.5091 -0.0508
H -3.5765 -4.0700 0.2364
C 0.6413 0.0465 -0.5549
H 2.7056 0.0836 1.2219
C -2.7821 -3.5698 -0.3030
N -0.9483 -0.1967 1.3290
H 2.5015 6.0632 0.9914
H 0.8466 4.5920 0.4362
O 2.9118 4.4346 2.2115
H 0.2745 0.3438 -1.5399
H -4.1361 -5.1565 -2.1579
C -1.1423 -1.7959 -0.4202
H 0.0395 -1.7931 -2.2220
C -2.1724 -2.4608 0.2558
H -2.4773 -2.0844 1.2210
C -3.0528 -5.2711 -2.1422
C -1.3704 -3.3946 -2.2253
C 2.3965 5.7387 2.0280
C 1.2640 3.6141 0.6190
C -2.3908 -4.0580 -1.5544
C 2.2979 1.0711 1.0476
C 2.8344 2.1544 1.7211
C 2.3184 3.4343 1.5088
H 3.6544 2.0354 2.4143
C -0.7503 -2.2787 -1.6672
H -0.0834 2.6574 -0.7402
H 1.3463 5.7922 2.3201
H -2.8259 -6.1598 -1.5528
H -1.0521 -3.7504 -3.1967
H 1.4074 -0.7125 -0.7304
H -0.4229 0.6206 1.6364
C -0.5062 -0.6055 0.2041

Harmonic vibrations (cm^-1): 19, 26, 28, 40, 51, 94, 104, 136, 177, 237, 257, 269, 279, 348, 354, 384, 412, 423, 426, 453, 471, 529, 544, 566, 602, 647, 649, 717, 720, 744, 790, 815, 822, 830, 844, 860, 874, 896, 953, 968, 977, 980, 990, 1005, 1011, 1032, 1040, 1064, 1082, 1126, 1132, 1183, 1191, 1195, 1202, 1212, 1215, 1238, 1245, 1290, 1308, 1330, 1336, 1339, 1354, 1402, 1417, 1444, 1454, 1476, 1480, 1494, 1502, 1507, 1518, 1553, 1557, 1615, 1630, 1662, 1665, 1675, 3021, 3034, 3039, 3077, 3090, 3105, 3127, 3158, 3171, 3173, 3174, 3175, 3201, 3207, 3213, 3220, 3451
Zero-point energy: 7.943 eV
Entropy at 298.15 K (vibrations below 60 cm^-1 counted as 60): 549.5 J/(mol K)
Rotational constants (GHz): 1.904, 0.136, 0.134

## COc1ccc(CC(=N)c2ccncc2)cc1, C14H14N2O

31
C14H14N2O
H 0.4493 -1.9350 -0.3395
H 2.3300 3.1163 0.4812
C -2.0628 -1.6085 -1.5240
H -1.2979 0.6339 0.7030
H -1.7829 -4.0745 -3.8249
H -0.3829 -2.7046 -2.3398
H 0.5869 -0.7362 -1.6037
H -5.2240 -2.2462 -2.5443
C -3.4513 -1.4962 -1.5999
H 0.7639 -1.2977 2.0500
C 0.9227 0.0266 0.3651
H 3.6686 4.2790 3.5829
H -3.9619 -0.7734 -0.9820
C -1.4527 -2.5562 -2.3415
N -1.9397 0.0972 0.1200
C 1.1068 -0.3306 1.7046
C 1.9923 2.1566 0.8400
H 1.8695 0.2530 3.6316
C 1.3704 1.2758 -0.0448
C -4.1468 -2.3188 -2.4714
C 1.7213 0.5288 2.5975
N -3.5686 -3.2320 -3.2617
C 0.2204 -0.8956 -0.5869
H 2.4147 4.4459 2.3352
C -2.2428 -3.3340 -3.1830
C 3.2312 3.8219 2.7021
H 1.2374 1.5776 -1.0762
C 2.1680 1.7803 2.1680
O 2.7600 2.5533 3.1145
H 3.9921 3.7256 1.9259
C -1.2911 -0.7324 -0.5978

Harmonic vibrations (cm^-1): 22, 29, 43, 51, 97, 149, 154, 180, 241, 263, 306, 349, 383, 385, 419, 423, 438, 471, 530, 545, 578, 640, 648, 676, 727, 746, 766, 802, 815, 829, 844, 874, 896, 908, 953, 978, 985, 990, 995, 1009, 1011, 1032, 1082, 1088, 1109, 1128, 1183, 1196, 1201, 1203, 1215, 1237, 1245, 1257, 1291, 1314, 1337, 1350, 1355, 1408, 1444, 1455, 1475, 1480, 1507, 1517, 1531, 1558, 1601, 1629, 1645, 1666, 1680, 3023, 3033, 3076, 3092, 3161, 3172, 3173, 3175, 3179, 3208, 3208, 3221, 3222, 3445
Zero-point energy: 6.878 eV
Entropy at 298.15 K (vibrations below 60 cm^-1 counted as 60): 510.0 J/(mol K)
Rotational constants (GHz): 1.969, 0.165, 0.163

## COc1ccc(CC=N)cc1, C9H11NO

22
C9H11NO
H -0.7733 1.4959 1.7238
C -0.2852 -1.1713 -0.3239
O 1.8408 2.0683 1.1975
H 0.3604 3.4711 1.5832
C -1.0303 -2.3300 -0.9182
H -1.7614 -2.7217 -0.2063
C -0.9184 -0.2734 0.5264
N -1.8016 -0.8943 -2.8134
C 1.2059 2.9825 2.0701
H -1.2445 -0.2002 -2.3107
C 1.7380 0.1489 -0.1254
H 1.9558 3.7243 2.3226
H 1.5697 -1.6173 -1.3110
C 1.0547 -0.9365 -0.6452
H 0.8634 2.4864 2.9799
C -0.2480 0.8268 1.0605
H -2.3219 -2.8345 -2.6346
C -1.7646 -2.0050 -2.2000
H -1.9577 -0.4295 0.7867
C 1.0881 1.0369 0.7334
H -0.3457 -3.1558 -1.1280
H 2.7758 0.3284 -0.3672

Harmonic vibrations (cm^-1): 27, 64, 106, 134, 186, 239, 266, 337, 368, 408, 423, 514, 526, 639, 643, 665, 723, 785, 826, 834, 864, 938, 952, 972, 978, 1032, 1082, 1127, 1139, 1183, 1196, 1201, 1214, 1234, 1236, 1291, 1336, 1352, 1364, 1428, 1454, 1471, 1480, 1507, 1518, 1558, 1630, 1666, 1693, 3022, 3030, 3070, 3090, 3093, 3159, 3174, 3175, 3205, 3221, 3412
Zero-point energy: 4.988 eV
Entropy at 298.15 K (vibrations below 60 cm^-1 counted as 60): 420.7 J/(mol K)
Rotational constants (GHz): 2.928, 0.565, 0.540

## CP(C)C(=N)COc1ccccc1, C10H14NOP

27
C10H14NOP
C -1.0917 0.5999 -1.2915
N -1.8459 -0.0090 2.1043
H -0.3158 -1.8824 3.9483
C -0.4958 1.7253 1.2099
H 2.3068 -1.8658 0.9603
C 0.8128 0.8744 -3.3097
H 1.9896 1.8992 -1.8217
C 0.1132 1.2488 -1.0374
H -0.4722 -2.5463 2.3007
C 1.0656 1.3865 -2.0478
C -1.3308 0.0932 -2.5693
H -0.1210 2.4097 1.9700
H 0.7549 -1.5914 0.1405
P 0.9087 -0.4993 2.3517
C 1.5368 -1.1263 0.7405
H 1.0333 -2.7341 3.2110
H 1.9895 -0.3170 0.1747
H -1.8351 0.4725 -0.5193
C -0.3892 0.2223 -3.5791
C 0.2028 -2.0591 3.0069
H 1.5556 0.9865 -4.0869
H -0.5851 -0.1771 -4.5633
H -1.4714 2.0729 0.8683
C -0.6515 0.3557 1.8389
O 0.4682 1.7747 0.1726
H -2.2675 -0.4102 -2.7639
H -1.8649 -0.9038 2.5913

Harmonic vibrations (cm^-1): 32, 44, 59, 93, 152, 183, 217, 233, 250, 264, 265, 278, 387, 422, 435, 437, 521, 551, 601, 621, 647, 694, 707, 730, 768, 796, 833, 842, 874, 882, 909, 940, 969, 982, 998, 1014, 1023, 1046, 1072, 1100, 1110, 1170, 1199, 1252, 1292, 1311, 1329, 1333, 1338, 1363, 1389, 1466, 1471, 1479, 1486, 1490, 1498, 1534, 1636, 1638, 1651, 3024, 3037, 3055, 3113, 3115, 3120, 3126, 3157, 3183, 3190, 3202, 3211, 3217, 3453
Zero-point energy: 6.045 eV
Entropy at 298.15 K (vibrations below 60 cm^-1 counted as 60): 481.1 J/(mol K)
Rotational constants (GHz): 1.312, 0.428, 0.413

## CP(C)C(=N)Cc1cccs1, C8H12NPS

23
C8H12NPS
H 3.2642 -0.4850 -0.9345
N 0.5463 -0.5258 -1.3210
H 1.7903 0.2362 2.6397
C -2.8321 -0.0312 -0.5770
H 2.6353 0.8909 1.2160
C 2.4844 0.0052 1.8336
C 3.1424 -1.4630 -0.4720
H -0.3063 0.4325 1.6384
C -3.6328 0.9361 -1.2452
H -3.0368 -1.0918 -0.5738
H 3.4340 -0.2737 2.2896
H -3.5568 3.1225 -1.4799
C -1.7623 0.5171 0.0774
C -0.6775 -0.1886 0.8207
C 0.5022 -0.6129 -0.0512
P 1.8822 -1.4316 0.8492
C -3.1509 2.2042 -1.0916
H -1.0822 -1.0901 1.2866
H 2.8392 -2.1716 -1.2386
H -4.5225 0.7022 -1.8083
H 4.0863 -1.7946 -0.0398
S -1.7296 2.2232 -0.1386
H -0.3173 -0.1101 -1.6798

Harmonic vibrations (cm^-1): 16, 33, 53, 83, 160, 176, 194, 223, 241, 271, 284, 306, 432, 492, 505, 575, 593, 676, 695, 711, 738, 758, 779, 823, 840, 856, 871, 892, 917, 931, 956, 976, 989, 1061, 1098, 1157, 1220, 1284, 1296, 1317, 1331, 1361, 1395, 1458, 1462, 1464, 1478, 1480, 1481, 1578, 1652, 3031, 3041, 3042, 3084, 3119, 3130, 3131, 3148, 3206, 3225, 3256, 3388
Zero-point energy: 4.986 eV
Entropy at 298.15 K (vibrations below 60 cm^-1 counted as 60): 468.8 J/(mol K)
Rotational constants (GHz): 2.107, 0.400, 0.380

## CP(C)CC(=N)C1CCC1, C8H16NP

26
C8H16NP
C -3.2899 -1.2469 0.1588
H 1.9364 1.6088 1.7030
H 2.8335 2.8114 0.7670
H -3.8529 -2.1759 0.1912
H -2.8062 -0.2145 2.1238
H 3.3310 0.8065 -1.8251
C 0.1133 -0.5828 0.6568
H 2.0237 1.2478 -2.9449
H -0.1229 -1.1240 2.4498
C -1.3476 -0.3650 0.3956
C 1.0353 -0.2736 -0.4854
H -2.1002 -0.7646 -1.7122
H -1.5586 -2.1893 -0.7967
H -2.0585 -1.8062 1.8740
H 3.3098 1.0976 0.7118
H 2.9551 2.5114 -2.1439
N 0.6164 -0.9767 1.7623
C -2.4082 -0.8993 1.3791
P 1.3128 1.5558 -0.6393
C 2.5263 1.5180 -2.0169
C -2.0223 -1.2054 -0.7211
H -3.9640 -0.4283 -0.0866
H -1.5112 0.6963 0.1917
H 0.5945 -0.6071 -1.4279
C 2.4651 1.7859 0.7679
H 1.9892 -0.7799 -0.3327

Harmonic vibrations (cm^-1): 26, 46, 68, 127, 148, 174, 187, 202, 227, 263, 287, 316, 408, 506, 585, 638, 693, 717, 731, 764, 795, 815, 844, 888, 901, 924, 942, 945, 952, 968, 970, 1021, 1057, 1119, 1141, 1170, 1206, 1213, 1248, 1258, 1263, 1275, 1286, 1317, 1328, 1332, 1415, 1458, 1464, 1468, 1476, 1479, 1484, 1491, 1518, 1683, 3024, 3028, 3035, 3046, 3055, 3060, 3072, 3100, 3113, 3116, 3119, 3122, 3126, 3134, 3137, 3434
Zero-point energy: 6.196 eV
Entropy at 298.15 K (vibrations below 60 cm^-1 counted as 60): 457.8 J/(mol K)
Rotational constants (GHz): 2.231, 0.588, 0.523